Electron affinities of radicals (calculated, gas phase, 298.15 K, machine-learned potential, ±0.02 eV)

radical: anion, electron affinity (eV)
- C[CH]C(=O)CCO: C[CH-]C(=O)CCO, 2.088
- CCC(=O)[CH]CO: CCC(=O)[CH-]CO, 2.138
- CCC(=O)CC[O]: CCC(=O)CC[O-], 2.349
- [CH2]S(=O)(=O)c1ccnc(S(C)(=O)=O)c1: [CH2-]S(=O)(=O)c1ccnc(S(C)(=O)=O)c1, 3.021
- [CH2]S(=O)(=O)c1cc(S(C)(=O)=O)ccn1: [CH2-]S(=O)(=O)c1cc(S(C)(=O)=O)ccn1, 2.757
- [NH]CC(=O)SCC1CC1: [NH-]CC(=O)SCC1CC1, 1.242
- N[CH]C(=O)SCC1CC1: N[CH-]C(=O)SCC1CC1, 1.455
- CCC1=CC([S])C1: CCC1=CC([S-])C1, 2.078
- NC1CCC(Cl)C([S])C1: NC1CCC(Cl)C([S-])C1, 2.545
- CC1[N]CCC1(Cl)CO: CC1[N-]CCC1(Cl)CO, 1.749
- CC1NCCC1(Cl)C[O]: CC1NCCC1(Cl)C[O-], 2.573
- N#C[CH]CC(=O)c1cccs1: N#C[CH-]CC(=O)c1cccs1, 2.018
- N#CC[CH]C(=O)c1cccs1: N#CC[CH-]C(=O)c1cccs1, 2.627